**Computed geometry (gas phase, Å, at the energy minimum)**

22
C7H12FNO
H -2.68 0.61 0.87
H -0.23 1.71 -0.47
H 0.36 -1.66 2.83
H -0.36 -1.69 -1.99
N 1.05 -0.60 1.16
O -0.86 0.41 1.87
F 2.34 -1.79 2.60
C 1.20 -1.03 2.51
C 0.03 0.10 0.88
H -2.54 1.32 2.49
C 0.55 -1.15 -2.22
H 1.19 0.41 -3.68
C -2.03 1.16 1.54
H -0.57 0.49 -3.22
C -0.22 0.62 -0.51
H 1.82 0.35 -1.25
H 1.31 -0.19 3.20
H -1.78 2.12 1.10
C 0.43 0.15 -2.96
H 1.40 -1.78 -2.43
C 0.80 0.14 -1.50
H -1.22 0.32 -0.83

Structure: CO/C(CC1CC1)=N\CF

34
C13H16N2O3
C -2.53 1.39 1.50
C -0.40 2.17 0.76
H 0.16 -2.81 1.23
C -2.83 0.90 0.23
H 3.25 0.48 1.50
C -1.89 1.06 -0.77
C -0.66 1.68 -0.52
N -3.52 1.23 2.57
H 0.23 -1.09 0.66
H -3.77 0.42 0.06
C 0.37 1.78 -1.62
N 0.79 0.44 -2.02
H 3.05 -1.74 -1.28
O 2.11 0.47 -0.16
H 1.88 -1.74 -2.60
C 0.26 -2.14 0.40
H 1.57 -3.55 -0.67
H -1.15 2.40 2.78
C 1.14 -2.56 -0.76
O -4.56 0.64 2.30
H -0.75 -1.73 -1.52
C 1.62 -0.15 -1.26
C 2.00 -1.58 -1.53
C -0.36 -2.53 -0.92
H -0.08 2.25 -2.49
C -1.33 2.03 1.78
C 3.09 -0.18 0.65
H -2.09 0.68 -1.77
H 1.20 2.39 -1.28
H 0.55 2.64 0.96
H 2.73 -1.14 1.00
H 4.02 -0.31 0.11
H -0.88 -3.47 -0.98
O -3.24 1.68 3.67

Structure: CO/C(CC1CC1)=N\Cc1ccc([N+](=O)[O-])cc1

29
C10H16N2O
H 0.01 -1.78 -2.07
H -0.12 0.93 -1.63
H 0.63 3.87 -1.23
C 0.94 -3.15 -0.73
H 0.84 0.57 2.05
H -0.26 3.44 1.08
H 1.76 2.18 0.42
C 1.63 -3.16 0.56
H 1.27 -1.05 -1.09
C 0.83 1.66 0.20
N -0.62 -1.37 -0.15
H 1.71 -0.23 0.75
H -2.47 -1.91 1.59
C 0.61 1.69 -1.33
C 0.43 -1.74 -1.07
H -1.29 2.14 0.43
H -3.28 -0.44 2.21
C -0.34 2.67 0.32
C -2.62 -0.85 1.44
H 0.09 -3.84 -0.68
C -0.09 3.05 -1.15
H -0.95 3.27 -1.78
H -3.03 -0.69 0.45
O -1.39 -0.15 1.59
C -0.41 -0.48 0.73
H 1.63 -3.50 -1.50
C 0.82 0.35 0.98
N 2.17 -3.12 1.58
H 1.48 1.62 -1.98

Structure: CO/C(CC1CCC1)=N/CCC#N

31
C10H17NO3
C -1.46 -1.39 -0.14
H -1.09 2.88 0.74
H 0.32 -1.45 -1.41
C -1.53 -2.45 -2.00
H -1.02 -3.15 -2.65
H 1.36 2.58 0.65
C 2.81 2.45 -0.56
C -0.74 -1.22 -1.50
H 1.76 -0.76 0.34
O 2.03 3.18 0.25
H 0.22 -1.70 1.18
H -0.85 -0.28 -2.03
O 3.73 2.94 -1.15
H -2.30 2.83 2.04
C -1.34 2.46 1.71
C 1.91 0.30 0.55
C -0.69 -1.10 1.15
H 1.66 0.92 -1.49
C -1.74 -2.85 -0.53
H -0.93 -3.50 -0.18
H -0.56 2.74 2.43
H -2.39 -0.82 -0.15
C -0.37 0.36 1.26
H -1.30 -1.37 2.01
C 2.43 0.98 -0.71
H 3.31 0.47 -1.09
N 0.71 0.98 1.01
H 2.66 0.38 1.34
H -2.47 -2.15 -2.46
O -1.47 1.04 1.64
H -2.69 -3.29 -0.23

Structure: CO/C(CC1CCC1)=N/CCC(=O)O

28
C9H16FNO
H -0.13 3.96 0.85
H -1.78 -1.81 2.36
C 1.70 -2.85 -0.88
H 0.48 2.58 -1.82
H 1.80 -0.81 -0.27
H -3.43 -1.80 1.65
F 1.05 -2.52 -2.07
N 0.08 -1.77 0.57
H 1.30 -3.80 -0.54
C -2.37 -1.94 1.45
H 1.57 1.46 0.39
C 0.65 1.92 0.74
O -2.03 -0.94 0.49
C -0.22 2.81 -1.01
H -2.19 -2.93 1.05
H 0.55 1.74 1.81
H -1.35 0.16 -1.61
H 1.45 3.93 0.05
H -1.05 3.38 -1.41
H 2.76 -2.95 -1.11
C -0.53 0.20 -0.88
C 0.53 3.37 0.22
H -1.47 1.68 0.36
C 1.46 -1.77 0.14
H 2.08 -1.99 1.01
H 0.40 0.06 -1.43
C -0.74 -0.92 0.09
C -0.53 1.55 -0.18

Structure: CO/C(CC1CCC1)=N/CCF

28
C9H16FNO
C 1.31 -0.83 -0.22
H -0.37 2.78 2.40
N -0.46 1.26 0.23
F -1.46 4.37 1.79
C 2.21 -2.07 -0.45
H 2.78 -2.88 1.59
H 0.11 -0.84 -2.00
C 2.65 -1.96 1.03
C -0.64 3.30 1.48
C -1.36 2.37 0.53
C -2.60 -0.56 -1.95
C -0.03 -0.82 -0.92
C -0.88 0.36 -0.55
H 1.44 -0.27 1.96
H 2.98 -2.01 -1.22
O -2.14 0.45 -1.07
H 1.61 -2.96 -0.62
H 1.85 0.09 -0.45
H 0.27 3.69 1.01
H -0.57 -1.74 -0.67
H -1.64 2.91 -0.37
H 3.55 -1.35 1.13
H 0.55 -1.76 1.60
H -2.28 2.01 1.00
H -3.60 -0.25 -2.25
H -1.98 -0.64 -2.84
H -2.66 -1.53 -1.46
C 1.38 -1.12 1.29

Structure: CO/C(CC1CCC1)=N\CCF